# Computed conformers (gas phase, atoms numbered as in the SMILES, hydrogens last, ±0.1 kcal/mol)

## O=C(Oc1ccccn1)c1ccccc1

conformer: shape | relative energy (kcal/mol)
- 1: O1-C2-O3-C4 0°; C2-O3-C4-C5 -57°; O1-C2-C10-C11 2° | 0.00
- 2: O1-C2-O3-C4 8°; C2-O3-C4-C5 -103°; O1-C2-C10-C11 -1° | 0.16

## O=C(Oc1ccccn1)c1ccnc2cncnc12

- 1: O1-C2-O3-C4 5°; C2-O3-C4-C5 91°; O1-C2-C10-C11 57° | 0.00
- 2: O1-C2-O3-C4 0°; C2-O3-C4-C5 -96°; O1-C2-C10-C11 -49° | 0.07
- 3: O1-C2-O3-C4 154°; C2-O3-C4-C5 151°; O1-C2-C10-C11 -41° | 0.08
- 4: O1-C2-O3-C4 -154°; C2-O3-C4-C5 -149°; O1-C2-C10-C11 42° | 0.10
- 5: O1-C2-O3-C4 -9°; C2-O3-C4-C5 113°; O1-C2-C10-C11 -39° | 1.16

## O=C(Oc1ccccn1)c1cncnn1

- 1: O1-C2-O3-C4 7°; C2-O3-C4-C5 -109°; O1-C2-C10-C11 -2° | 0.00
- 2: O1-C2-O3-C4 144°; C2-O3-C4-C5 152°; O1-C2-C10-C11 -27° | 0.42
- 3: O1-C2-O3-C4 2°; C2-O3-C4-C5 -60°; O1-C2-C10-C11 -168° | 1.12

## O=C(Oc1cccnc1)[C@H]1CC[C@H]2CCC[C@H]21

- 1: O1-C2-O3-C4 -1°; C2-O3-C4-C5 -50°; O1-C2-C10-C11 -18° | 0.00
- 2: O1-C2-O3-C4 -2°; C2-O3-C4-C5 58°; O1-C2-C10-C11 -5° | 0.03
- 3: O1-C2-O3-C4 -4°; C2-O3-C4-C5 127°; O1-C2-C10-C11 -26° | 0.28
- 4: O1-C2-O3-C4 -1°; C2-O3-C4-C5 104°; O1-C2-C10-C11 -22° | 0.42
- 5: O1-C2-O3-C4 -5°; C2-O3-C4-C5 60°; O1-C2-C10-C11 -18° | 0.57